# Calculated bond strengths of C=CCC(=O)c1cccc(C2CC2)c1 (gas phase, 298.15 K, from a machine-learned potential, ±0.6 kcal/mol)

bond,radicals formed,bond dissociation enthalpy (kcal/mol)
C-C,[CH2]C=C (allyl radical) + O=[C]c1cccc(C2CC2)c1,69.0
C-H,C=C[CH]C(=O)c1cccc(C2CC2)c1 + [H] (hydrogen atom),81.1
C-C,[CH]=C (vinyl radical) + [CH2]C(=O)c1cccc(C2CC2)c1,94.4
C-H,C=CCC(=O)c1cccc([C]2CC2)c1 + [H] (hydrogen atom),98.0
C-C,C=CC[C]=O + [c]1cccc(C2CC2)c1,98.1
C-H,C=CCC(=O)c1cccc(C2[CH]C2)c1 + [H] (hydrogen atom),108.3
C-H,C=[C]CC(=O)c1cccc(C2CC2)c1 + [H] (hydrogen atom),109.1
C-H,[CH]=CCC(=O)c1cccc(C2CC2)c1 + [H] (hydrogen atom),111.0
C-H,C=CCC(=O)c1[c]c(C2CC2)ccc1 + [H] (hydrogen atom),111.1
C-H,C=CCC(=O)c1[c]ccc(C2CC2)c1 + [H] (hydrogen atom),112.1
C-H,C=CCC(=O)c1c[c]cc(C2CC2)c1 + [H] (hydrogen atom),112.7
C-H,C=CCC(=O)c1cc[c]c(C2CC2)c1 + [H] (hydrogen atom),112.9
C-C,C=CCC(=O)c1c[c]ccc1 + [CH]1CC1,113.1